Electron affinities of radicals, computed (isolated molecules, 298.15 K, ±2 kJ/mol):

radical: anion | electron affinity (kJ/mol)
[CH2]S(=O)(=O)c1ncc(CC)cn1: [CH2-]S(=O)(=O)c1ncc(CC)cn1 | 228
CCc1cnc([S])nc1: CCc1cnc([S-])nc1 | 261